Calculated heats of reaction (gas phase, 298.15 K, machine-learned potential, ±0.04 eV)

reaction	ΔH (eV)
C#Cc1ncccc1-c1ccccc1 + nitric acid (O[N+](=O)[O-]) = C#Cc1ncccc1-c1ccccc1[N+](=O)[O-] + water (O)	-1.184
C#Cc1ncccc1-c1ccccc1 + hydrogen ([H][H]) = C=Cc1ncccc1-c1ccccc1	-1.889
O=P(O)(O)Oc1ncccc1F + nitric acid (O[N+](=O)[O-]) = O=[N+]([O-])c1cnc(OP(=O)(O)O)c(F)c1 + water (O)	-1.113
O=P(O)(O)Oc1ncccc1F + nitric acid (O[N+](=O)[O-]) = O=[N+]([O-])c1ccc(F)c(OP(=O)(O)O)n1 + water (O)	-1.174